# Computed bond strengths of CC(C)CCCC1CC1 (gas phase, 298.15 K, ±0.5 kcal/mol)

bond	radicals formed	bond dissociation enthalpy (kcal/mol)
C-C	methyl radical, [CH3] + C[CH]CCCC1CC1	87.9
C-C	isopropyl radical, C[CH]C + [CH2]CCC1CC1	87.1
C-C	[CH2]C(C)C + [CH2]CC1CC1	88.7
C-C	[CH2]CC(C)C + [CH2]C1CC1	86.0
C-C	[CH2]CCC(C)C + [CH]1CC1	98.2
C-H	[CH2]C(C)CCCC1CC1 + hydrogen atom, [H]	101.8
C-H	C[C](C)CCCC1CC1 + hydrogen atom, [H]	96.9
C-H	CC(C)[CH]CCC1CC1 + hydrogen atom, [H]	99.0
C-H	CC(C)C[CH]CC1CC1 + hydrogen atom, [H]	98.5
C-H	CC(C)CC[CH]C1CC1 + hydrogen atom, [H]	96.9
C-H	CC(C)CCC[C]1CC1 + hydrogen atom, [H]	106.1
C-H	CC(C)CCCC1[CH]C1 + hydrogen atom, [H]	108.7